**Isomers (calculated, isolated molecules, 298.15 K)**

**C8H16FNO (±0.5 kcal/mol)**

| isomer | ΔH relative to the lowest isomer listed (kcal/mol) |
| --- | --- |
| CN(CF)C(=O)CC(C)(C)C | 0.0 |
| CCO[C@@H]1CCCNC[C@H]1F | 24.6 |

**C6H11FN2O (±0.2 kcal/mol)**

| isomer | ΔH relative to the lowest isomer listed (kcal/mol) |
| --- | --- |
| C[C@@H]1CCN[C@@]1(F)/C=N/O | 0.0 |
| C[C@@H]1CCN[C@]1(F)/C=N/O | 1.1 |
| C[C@@H]1CCN[C@@]1(F)/C=N\O | 2.0 |
| C[C@@H]1CCN[C@]1(F)/C=N\O | 2.8 |

**C6H13NO3S (±0.2 kcal/mol)**

| isomer | ΔH relative to the lowest isomer listed (kcal/mol) |
| --- | --- |
| CN(/C=C/S(C)(=O)=O)CCO | 0.0 |
| CN(/C=C\S(C)(=O)=O)CCO | 3.2 |

**C7H13NOS (±0.2 kcal/mol)**

| isomer | ΔH relative to the lowest isomer listed (kcal/mol) |
| --- | --- |
| CS[C@@H]1CCC[C@H]1C(N)=O | 0.0 |
| CS[C@@H]1CCC[C@@H]1C(N)=O | 2.5 |

**C7H3F4NO4 (±0.3 kcal/mol)**

| isomer | ΔH relative to the lowest isomer listed (kcal/mol) |
| --- | --- |
| O=C[C@@]1(C(F)(F)F)c2ocnc2O[C@]1(O)F | 0.0 |
| O=C[C@@]1(C(F)(F)F)c2ocnc2O[C@@]1(O)F | 0.3 |

**C9H14N4S (±0.2 kcal/mol)**

| isomer | ΔH relative to the lowest isomer listed (kcal/mol) |
| --- | --- |
| C(=N\[C@@H]1CCCCCS1)/c1nc[nH]n1 | 0.0 |
| C(=N/[C@@H]1CCCCCS1)/c1nc[nH]n1 | 1.4 |